**Computed conformers (gas phase, atoms numbered as in the SMILES, hydrogens last, machine-learned potential, ±0.1 kcal/mol)**

**CC[C@H]1[C@@H](C(=O)N(/C=N\O)[Si](C)(C)C)CCCN1CN**

| conformer | shape | relative energy (kcal/mol) |
| --- | --- | --- |
| 1 | C1-C2-C3-C4 93°; C3-C4-C5-O6 102°; C4-C5-N7-C8 -9°; C5-N7-C8-N9 -69°; C8-N9-O10-H29 -179°; C2 on C3 axial; C5 on C4 equatorial; C19 on N18 axial | 0.00 |
| 2 | C1-C2-C3-C4 124°; C3-C4-C5-O6 25°; C4-C5-N7-C8 4°; C5-N7-C8-N9 -117°; C8-N9-O10-H29 179°; C2 on C3 axial; C5 on C4 equatorial; C19 on N18 equatorial | 0.55 |
| 3 | C1-C2-C3-C4 -61°; C3-C4-C5-O6 104°; C4-C5-N7-C8 -17°; C5-N7-C8-N9 -61°; C8-N9-O10-H29 -177°; C2 on C3 axial; C5 on C4 equatorial; C19 on N18 axial | 2.14 |
| 4 | C1-C2-C3-C4 106°; C3-C4-C5-O6 -69°; C4-C5-N7-C8 -1°; C5-N7-C8-N9 -113°; C8-N9-O10-H29 180°; C2 on C3 axial; C5 on C4 equatorial; C19 on N18 equatorial | 3.00 |

**C[S@](=O)/C=C/C=C=O**

| conformer | shape | relative energy (kcal/mol) |
| --- | --- | --- |
| 1 | C1-S2-C4-C5 118°; C4-C5-C6-C7 -180° | 0.00 |
| 2 | C1-S2-C4-C5 118°; C4-C5-C6-C7 2° | 1.36 |
| 3 | C1-S2-C4-C5 -125°; C4-C5-C6-C7 180° | 1.39 |
| 4 | C1-S2-C4-C5 -125°; C4-C5-C6-C7 -3° | 2.75 |

**C1N[C@H]2[C@@H](CC[C@H]3C[C@H]4N[C@H]4N3)CC[C@H]2CS1**

| conformer | shape | relative energy (kcal/mol) |
| --- | --- | --- |
| 1 | C3-C4-C5-C6 -175°; C4-C5-C6-C7 177°; C5-C6-C7-C8 65°; C4 on C3 equatorial; C14 on C15 axial | 0.00 |
| 2 | C3-C4-C5-C6 -59°; C4-C5-C6-C7 -71°; C5-C6-C7-C8 75°; C4 on C3 equatorial; C14 on C15 axial | 0.92 |
| 3 | C3-C4-C5-C6 -165°; C4-C5-C6-C7 -72°; C5-C6-C7-C8 -179°; C4 on C3 equatorial; C14 on C15 axial | 1.45 |
| 4 | C3-C4-C5-C6 -62°; C4-C5-C6-C7 146°; C5-C6-C7-C8 177°; hydrogen bond N12-H···N2 2.29 Å | 1.91 |
| 5 | C3-C4-C5-C6 71°; C4-C5-C6-C7 175°; C5-C6-C7-C8 174°; C4 on C3 equatorial; C14 on C15 axial | 2.88 |

**CC(C)(C)[C@H](B(O)O)c1ccccc1**

| conformer | shape | relative energy (kcal/mol) |
| --- | --- | --- |
| 1 | C1-C2-C5-B6 174°; C2-C5-B6-O7 -145°; C5-B6-O7-H25 5°; C5-B6-O8-H26 177°; C2-C5-C9-C10 77° | 0.00 |
| 2 | C1-C2-C5-B6 -54°; C2-C5-B6-O7 -31°; C5-B6-O7-H25 -178°; C5-B6-O8-H26 1°; C2-C5-C9-C10 -99° | 0.35 |
| 3 | C1-C2-C5-B6 72°; C2-C5-B6-O7 -56°; C5-B6-O7-H25 -178°; C5-B6-O8-H26 178°; C2-C5-C9-C10 -99° | 3.26 |

**C=C[C@H](CCO)S/C=C\c1ccc(Cl)cc1**

| conformer | shape | relative energy (kcal/mol) |
| --- | --- | --- |
| 1 | C1-C2-C3-C4 -122°; C2-C3-C4-C5 67°; C3-C4-C5-O6 61°; C4-C5-O6-H25 68°; C2-C3-S7-C8 -64° | 0.00 |
| 2 | C1-C2-C3-C4 -122°; C2-C3-C4-C5 172°; C3-C4-C5-O6 -60°; C4-C5-O6-H25 174°; C2-C3-S7-C8 -66° | 0.17 |
| 3 | C1-C2-C3-C4 -124°; C2-C3-C4-C5 170°; C3-C4-C5-O6 79°; C4-C5-O6-H25 -65°; C2-C3-S7-C8 -67° | 0.30 |
| 4 | C1-C2-C3-C4 9°; C2-C3-C4-C5 176°; C3-C4-C5-O6 -59°; C4-C5-O6-H25 -180°; C2-C3-S7-C8 -145° | 0.53 |
| 5 | C1-C2-C3-C4 7°; C2-C3-C4-C5 177°; C3-C4-C5-O6 -171°; C4-C5-O6-H25 -171°; C2-C3-S7-C8 65° | 1.00 |

**CC(C)[C@]1([C@H](C)O)C[C@H](N)OC[C@@H]1OC[C@H](O)[P@@](C)CO**

| conformer | shape | relative energy (kcal/mol) |
| --- | --- | --- |
| 1 | C1-C2-C4-C5 46°; C2-C4-C5-C6 51°; C4-C5-O7-H33 68°; C8-C9-N10-H37 179°; C12-C13-O14-C15 64°; C2 on C4 equatorial; C5 on C4 axial; N10 on C9 equatorial; O14 on C13 axial; hydrogen bond O21-H···O11 1.90 Å | 0.00 |
| 2 | C1-C2-C4-C5 -83°; C2-C4-C5-C6 173°; C4-C5-O7-H33 -57°; C8-C9-N10-H37 49°; C12-C13-O14-C15 88°; hydrogen bond O17-H···O7 1.94 Å; hydrogen bond O21-H···O17 1.90 Å | 0.15 |
| 3 | C1-C2-C4-C5 -34°; C2-C4-C5-C6 -69°; C4-C5-O7-H33 163°; C8-C9-N10-H37 -179°; C12-C13-O14-C15 75°; hydrogen bond O17-H···O7 1.91 Å | 1.86 |
| 4 | C1-C2-C4-C5 -77°; C2-C4-C5-C6 50°; C4-C5-O7-H33 74°; C8-C9-N10-H37 55°; C12-C13-O14-C15 71°; C2 on C4 equatorial; C5 on C4 axial; N10 on C9 equatorial; O14 on C13 axial; hydrogen bond O17-H···O14 2.13 Å; hydrogen bond O21-H···O17 2.00 Å | 3.18 |
| 5 | C1-C2-C4-C5 152°; C2-C4-C5-C6 -80°; C4-C5-O7-H33 -177°; C8-C9-N10-H37 51°; C12-C13-O14-C15 60°; C2 on C4 equatorial; C5 on C4 axial; N10 on C9 equatorial; O14 on C13 axial; hydrogen bond O17-H···O11 2.18 Å | 4.76 |